Electron affinities of radicals, calculated (isolated molecules, 298.15 K, ±0.02 eV)

| radical | anion | electron affinity (eV) |
| --- | --- | --- |
| C#CC1(C)CC[C](C#N)CC1 | C#CC1(C)CC[C-](C#N)CC1 | 1.330 |
| [C]#CC1(C)CCC(C#N)CC1 | [C-]#CC1(C)CCC(C#N)CC1 | 3.307 |